## Isomers, computed (isolated molecules, 298.15 K)

### C11H13NO (±1 kJ/mol)

isomer: enthalpy above the lowest of these (kJ/mol)
c1ccc(C[C@@H]2N[C@@H]2[C@H]2CO2)cc1: 6
c1ccc(C[C@@H]2N[C@@H]2[C@@H]2CO2)cc1: 6
c1ccc(C[C@@H]2N[C@H]2[C@@H]2CO2)cc1: 1
c1ccc(C[C@@H]2N[C@H]2[C@H]2CO2)cc1: 0

### C9H12N4O2 (±1 kJ/mol)

CC(=O)N[C@@]1(C(N)=O)[C@H]2CCN[C@]21C#N: 11
CC(=O)N[C@@]1(C(N)=O)[C@@H]2CCN[C@@]21C#N: 0

### C8H6ClF3O2 (±3 kJ/mol)

OCc1cccc(OC(F)(F)F)c1Cl: 23
Oc1cccc(CCl)c1OC(F)(F)F: 0

### C16H26N2O2S (±1.3 kJ/mol)

O=C(N[C@@H]1CCC[C@@H]2SCC[C@H]21)[C@H]1CNC[C@H]2OCC[C@H]12: 26
O=C(N[C@@H]1CCC[C@H]2SCC[C@@H]12)[C@@H]1CNC[C@H]2OCC[C@@H]21: 9
O=C(N[C@@H]1CCC[C@H]2SCC[C@@H]12)[C@@H]1CNC[C@H]2OCC[C@H]21: 2
O=C(N[C@@H]1CCC[C@@H]2SCC[C@H]21)[C@@H]1CNC[C@@H]2OCC[C@@H]21: 0

### C7H8F5NO2 (±1 kJ/mol)

O=C(OC(F)(F)F)[C@@H]1CN[C@H](C(F)F)C1: 1
O=C(OC(F)(F)F)[C@@H]1CN[C@@H](C(F)F)C1: 0

### C7H7NO2 (±0.8 kJ/mol)

N#CCCC(=O)/C=C\C=O: 13
N#CCCC(=O)/C=C/C=O: 0

### C5H9BO3S (±0.8 kJ/mol)

CS/C=C\C(=O)CB(O)O: 8
CS/C=C/C(=O)CB(O)O: 0

### C9H9N5OS (±1.1 kJ/mol)

NNc1ccc(/C=N\O)c2ncnc(S)c12: 8
NNc1ccc(/C=N/O)c2ncnc(S)c12: 0